# Electron affinities of radicals (calculated, isolated molecules, 298.15 K, from a machine-learned potential, ±0.02 eV)

radical	anion	electron affinity (eV)
C=CC1C=C[C](C(=O)OC)C=C1	C=CC1C=C[C-](C(=O)OC)C=C1	1.722
CC(=O)OCSC(=O)[CH]O	CC(=O)OCSC(=O)[CH-]O	1.905
CCC(C)CC[S]	CCC(C)CC[S-]	2.072
[CH2]C(=O)OCSC(=O)CO	[CH2-]C(=O)OCSC(=O)CO	2.606
CC(=O)OCSC(=O)C[O]	CC(=O)OCSC(=O)C[O-]	2.891
COC([O])(CCF)c1ccc([N+](=O)[O-])cc1	COC([O-])(CCF)c1ccc([N+](=O)[O-])cc1	3.489
[O]P(=O)(O)OCC(O)c1ccncc1	O=P([O-])(O)OCC(O)c1ccncc1	4.990